Electron affinities of radicals, computed (gas phase, 298.15 K, machine-learned potential, ±1.9 kJ/mol):

radical: anion; electron affinity (kJ/mol)
- CC(C)CC=CCC[NH]: CC(C)CC=CCC[NH-]; 84.4
- CC=C[CH]C(=O)OO: CC=C[CH-]C(=O)OO; 203.3
- CC=CCC(=O)O[O]: CC=CCC(=O)O[O-]; 238.2